**Bond dissociation enthalpy by substituent, computed (isolated molecules, 298.15 K, machine-learned potential, ±0.5 kcal/mol)**

substituent,molecule,product,bond dissociation enthalpy (kcal/mol)
isopropyl,CC(C)c1ccccc1CO,CC(C)c1c[c]ccc1CO + [H],112.4
tert-butyl,CC(C)(C)c1ccccc1CO,CC(C)(C)c1c[c]ccc1CO + [H],112.5
amino,Nc1ccccc1CO,Nc1c[c]ccc1CO + [H],112.5
dimethylamino,CN(C)c1ccccc1CO,CN(C)c1c[c]ccc1CO + [H],112.5
cyclopropyl,OCc1ccccc1C1CC1,OCc1cc[c]cc1C1CC1 + [H],112.6
ethyl,CCc1ccccc1CO,CCc1c[c]ccc1CO + [H],112.6
methyl,Cc1ccccc1CO,Cc1c[c]ccc1CO + [H],112.6
acetamido,CC(=O)Nc1ccccc1CO,CC(=O)Nc1c[c]ccc1CO + [H],112.6
methylthio,CSc1ccccc1CO,CSc1c[c]ccc1CO + [H],112.7
methoxy,COc1ccccc1CO,COc1c[c]ccc1CO + [H],112.7
hydroxy,OCc1ccccc1O,OCc1cc[c]cc1O + [H],112.7
vinyl,C=Cc1ccccc1CO,C=Cc1c[c]ccc1CO + [H],112.7
benzyl,OCc1ccccc1Cc1ccccc1,OCc1cc[c]cc1Cc1ccccc1 + [H],112.7
aminomethyl,NCc1ccccc1CO,NCc1c[c]ccc1CO + [H],112.8
phenyl,OCc1ccccc1-c1ccccc1,OCc1cc[c]cc1-c1ccccc1 + [H],112.8
mercapto,OCc1ccccc1S,OCc1cc[c]cc1S + [H],112.8
H,OCc1ccccc1,OCc1cc[c]cc1 + [H],112.9
chloro,OCc1ccccc1Cl,OCc1cc[c]cc1Cl + [H],112.9
fluoro,OCc1ccccc1F,OCc1cc[c]cc1F + [H],112.9
hydroxymethyl,OCc1ccccc1CO,OCc1c[c]ccc1CO + [H],112.9
bromo,OCc1ccccc1Br,OCc1cc[c]cc1Br + [H],113.0
carbamoyl,NC(=O)c1ccccc1CO,NC(=O)c1c[c]ccc1CO + [H],113.1
acetyl,CC(=O)c1ccccc1CO,CC(=O)c1c[c]ccc1CO + [H],113.2
acetoxy,CC(=O)Oc1ccccc1CO,CC(=O)Oc1c[c]ccc1CO + [H],113.2
ethynyl,C#Cc1ccccc1CO,C#Cc1c[c]ccc1CO + [H],113.2
methoxycarbonyl,COC(=O)c1ccccc1CO,COC(=O)c1c[c]ccc1CO + [H],113.2
carboxy,O=C(O)c1ccccc1CO,O=C(O)c1c[c]ccc1CO + [H],113.3
formyl,O=Cc1ccccc1CO,O=Cc1c[c]ccc1CO + [H],113.4
methylsulfonyl,CS(=O)(=O)c1ccccc1CO,CS(=O)(=O)c1c[c]ccc1CO + [H],113.5
trifluoromethyl,OCc1ccccc1C(F)(F)F,OCc1cc[c]cc1C(F)(F)F + [H],113.5
cyano,N#Cc1ccccc1CO,N#Cc1c[c]ccc1CO + [H],113.6
nitro,O=[N+]([O-])c1ccccc1CO,O=[N+]([O-])c1c[c]ccc1CO + [H],113.8

substituent,molecule,product,bond dissociation enthalpy (kcal/mol)
vinyl,C=CCSC[N+](=O)[O-],[CH2]C=C + O=[N+]([O-])C[S],63.5
ethynyl,C#CCSC[N+](=O)[O-],C#C[CH2] + O=[N+]([O-])C[S],64.0
phenyl,O=[N+]([O-])CSCc1ccccc1,O=[N+]([O-])C[S] + [CH2]c1ccccc1,66.0
cyano,N#CCSC[N+](=O)[O-],[CH2]C#N + O=[N+]([O-])C[S],66.1
formyl,O=CCSC[N+](=O)[O-],[CH2]C=O + O=[N+]([O-])C[S],68.2
methylthio,CSCSC[N+](=O)[O-],[CH2]SC + O=[N+]([O-])C[S],69.9
mercapto,O=[N+]([O-])CSCS,O=[N+]([O-])C[S] + [CH2]S,70.1
dimethylamino,CN(C)CSC[N+](=O)[O-],[CH2]N(C)C + O=[N+]([O-])C[S],70.2
acetyl,CC(=O)CSC[N+](=O)[O-],[CH2]C(C)=O + O=[N+]([O-])C[S],70.3
carboxy,O=C(O)CSC[N+](=O)[O-],[CH2]C(=O)O + O=[N+]([O-])C[S],70.8
amino,NCSC[N+](=O)[O-],[CH2]N + O=[N+]([O-])C[S],71.1
methoxycarbonyl,COC(=O)CSC[N+](=O)[O-],[CH2]C(=O)OC + O=[N+]([O-])C[S],71.2
acetamido,CC(=O)NCSC[N+](=O)[O-],[CH2]NC(C)=O + O=[N+]([O-])C[S],71.8
carbamoyl,NC(=O)CSC[N+](=O)[O-],[CH2]C(N)=O + O=[N+]([O-])C[S],72.8
chloro,O=[N+]([O-])CSCCl,O=[N+]([O-])C[S] + [CH2]Cl,73.0
nitro,O=[N+]([O-])CSC[N+](=O)[O-],[CH2][N+](=O)[O-] + O=[N+]([O-])C[S],73.1
methoxy,COCSC[N+](=O)[O-],[CH2]OC + O=[N+]([O-])C[S],74.1
bromo,O=[N+]([O-])CSCBr,O=[N+]([O-])C[S] + [CH2]Br,74.4
cyclopropyl,O=[N+]([O-])CSCC1CC1,O=[N+]([O-])C[S] + [CH2]C1CC1,74.6
hydroxy,O=[N+]([O-])CSCO,O=[N+]([O-])C[S] + [CH2]O,74.9
acetoxy,CC(=O)OCSC[N+](=O)[O-],[CH2]OC(C)=O + O=[N+]([O-])C[S],75.6
methyl,CCSC[N+](=O)[O-],[CH2]C + O=[N+]([O-])C[S],75.8
trifluoromethyl,O=[N+]([O-])CSCC(F)(F)F,O=[N+]([O-])C[S] + [CH2]C(F)(F)F,76.0
H,CSC[N+](=O)[O-],[CH3] + O=[N+]([O-])C[S],76.0
ethyl,CCCSC[N+](=O)[O-],[CH2]CC + O=[N+]([O-])C[S],76.3
fluoro,O=[N+]([O-])CSCF,O=[N+]([O-])C[S] + [CH2]F,76.6
isopropyl,CC(C)CSC[N+](=O)[O-],[CH2]C(C)C + O=[N+]([O-])C[S],76.7
tert-butyl,CC(C)(C)CSC[N+](=O)[O-],[CH2]C(C)(C)C + O=[N+]([O-])C[S],76.8
hydroxymethyl,O=[N+]([O-])CSCCO,O=[N+]([O-])C[S] + [CH2]CO,77.6
aminomethyl,NCCSC[N+](=O)[O-],[CH2]CN + O=[N+]([O-])C[S],77.9
benzyl,O=[N+]([O-])CSCCc1ccccc1,O=[N+]([O-])C[S] + [CH2]Cc1ccccc1,78.1
methylsulfonyl,CS(=O)(=O)CSC[N+](=O)[O-],[CH2]S(C)(=O)=O + O=[N+]([O-])C[S],78.3

substituent,molecule,product,bond dissociation enthalpy (kcal/mol)
bromo,CCNC(=O)c1cccc(Br)c1,CCN[C]=O + Brc1c[c]ccc1,100.8
chloro,CCNC(=O)c1cccc(Cl)c1,CCN[C]=O + Clc1c[c]ccc1,100.8
fluoro,CCNC(=O)c1cccc(F)c1,CCN[C]=O + Fc1c[c]ccc1,100.9
H,CCNC(=O)c1ccccc1,CCN[C]=O + [c]1ccccc1,100.9
methyl,CCNC(=O)c1cccc(C)c1,CCN[C]=O + Cc1c[c]ccc1,101.0
vinyl,C=Cc1cccc(C(=O)NCC)c1,C=Cc1c[c]ccc1 + CCN[C]=O,101.1
mercapto,CCNC(=O)c1cccc(S)c1,CCN[C]=O + Sc1c[c]ccc1,101.1
ethyl,CCNC(=O)c1cccc(CC)c1,CCN[C]=O + CCc1c[c]ccc1,101.1
hydroxymethyl,CCNC(=O)c1cccc(CO)c1,CCN[C]=O + OCc1c[c]ccc1,101.1
ethynyl,C#Cc1cccc(C(=O)NCC)c1,C#Cc1c[c]ccc1 + CCN[C]=O,101.1
isopropyl,CCNC(=O)c1cccc(C(C)C)c1,CCN[C]=O + CC(C)c1c[c]ccc1,101.1
phenyl,CCNC(=O)c1cccc(-c2ccccc2)c1,CCN[C]=O + [c]1cccc(-c2ccccc2)c1,101.1
cyano,CCNC(=O)c1cccc(C#N)c1,CCN[C]=O + N#Cc1c[c]ccc1,101.2
cyclopropyl,CCNC(=O)c1cccc(C2CC2)c1,CCN[C]=O + [c]1cccc(C2CC2)c1,101.2
tert-butyl,CCNC(=O)c1cccc(C(C)(C)C)c1,CCN[C]=O + CC(C)(C)c1c[c]ccc1,101.2
trifluoromethyl,CCNC(=O)c1cccc(C(F)(F)F)c1,CCN[C]=O + FC(F)(F)c1c[c]ccc1,101.3
methylthio,CCNC(=O)c1cccc(SC)c1,CCN[C]=O + CSc1c[c]ccc1,101.4
formyl,CCNC(=O)c1cccc(C=O)c1,CCN[C]=O + O=Cc1c[c]ccc1,101.4
amino,CCNC(=O)c1cccc(N)c1,CCN[C]=O + Nc1c[c]ccc1,101.4
dimethylamino,CCNC(=O)c1cccc(N(C)C)c1,CCN[C]=O + CN(C)c1c[c]ccc1,101.4
aminomethyl,CCNC(=O)c1cccc(CN)c1,CCN[C]=O + NCc1c[c]ccc1,101.5
methoxy,CCNC(=O)c1cccc(OC)c1,CCN[C]=O + COc1c[c]ccc1,101.5
nitro,CCNC(=O)c1cccc([N+](=O)[O-])c1,CCN[C]=O + O=[N+]([O-])c1c[c]ccc1,101.5
benzyl,CCNC(=O)c1cccc(Cc2ccccc2)c1,CCN[C]=O + [c]1cccc(Cc2ccccc2)c1,101.5
acetyl,CCNC(=O)c1cccc(C(C)=O)c1,CCN[C]=O + CC(=O)c1c[c]ccc1,101.5
hydroxy,CCNC(=O)c1cccc(O)c1,CCN[C]=O + Oc1c[c]ccc1,101.5
carboxy,CCNC(=O)c1cccc(C(=O)O)c1,CCN[C]=O + O=C(O)c1c[c]ccc1,101.6
methoxycarbonyl,CCNC(=O)c1cccc(C(=O)OC)c1,CCN[C]=O + COC(=O)c1c[c]ccc1,101.6
carbamoyl,CCNC(=O)c1cccc(C(N)=O)c1,CCN[C]=O + NC(=O)c1c[c]ccc1,101.8
acetoxy,CCNC(=O)c1cccc(OC(C)=O)c1,CCN[C]=O + CC(=O)Oc1c[c]ccc1,101.8
methylsulfonyl,CCNC(=O)c1cccc(S(C)(=O)=O)c1,CCN[C]=O + CS(=O)(=O)c1c[c]ccc1,101.8
acetamido,CCNC(=O)c1cccc(NC(C)=O)c1,CCN[C]=O + CC(=O)Nc1c[c]ccc1,101.9